Tautomers (computed, gas phase, 298.15 K, from a machine-learned potential, ±0.4 kcal/mol):

tautomer A: tautomer B | ΔH (A to B) (kcal/mol) | ΔG (A to B) (kcal/mol)
- C=CC(C)=S: C=CC(=C)S | 3.1 | 3.0
- CC(=O)CC1CCC(O)CC1: C=C(O)CC1CCC(O)CC1 | 11.5 | 12.2
- CC(=O)CC1CCC(O)CC1: CC(O)=CC1CCC(O)CC1 | 10.8 | 11.1
- C#CCNC[N+](=O)[O-]: C#CCNC=[N+]([O-])O | 11.9 | 11.3
- NCOC(=O)C(N)CN: NCOC(O)=C(N)CN | 22.2 | 21.6
- NCOC(=O)C(N)CN: N=C(CN)C(O)OCN | 17.9 | 17.9
- NCOC(=O)C(N)CN: NC=C(N)C(O)OCN | 19.2 | 18.5
- NCOC(=O)C(N)CN: N=CC(N)C(O)OCN | 17.8 | 18.0